# Calculated enthalpies of homolysis (isolated molecules, 298.15 K, ±0.6 kcal/mol)

## N#Cc1ccc(-n2ccc(=O)cc2)cc1

| bond | radicals formed | enthalpy of homolysis (kcal/mol) |
| --- | --- | --- |
| C-C | [C]#N + O=c1ccn(-c2cc[c]cc2)cc1 | 133.1 |
| C-N | N#Cc1cc[c]cc1 + O=C1C=C[N]C=C1 | 89.0 |
| C-H | N#Cc1[c]cc(-n2ccc(=O)cc2)cc1 + [H] | 114.9 |
| C-H | N#Cc1c[c]c(-n2ccc(=O)cc2)cc1 + [H] | 113.9 |
| C-H | N#Cc1ccc(-n2[c]cc(=O)cc2)cc1 + [H] | 111.6 |
| C-H | N#Cc1ccc(-n2c[c]c(=O)cc2)cc1 + [H] | 115.9 |

## O=C(C=CCCc1ccccc1)CBr

| bond | radicals formed | enthalpy of homolysis (kcal/mol) |
| --- | --- | --- |
| C-C | O=[C]CBr + [CH]=CCCc1ccccc1 | 97.1 |
| C-C | [CH]=CC(=O)CBr + [CH2]Cc1ccccc1 | 103.3 |
| C-C | [CH2]C=CC(=O)CBr + [CH2]c1ccccc1 | 60.7 |
| C-C | [CH2]CC=CC(=O)CBr + [c]1ccccc1 | 104.1 |
| C-C | O=[C]C=CCCc1ccccc1 + [CH2]Br | 81.3 |
| C-Br | [CH2]C(=O)C=CCCc1ccccc1 + [Br] | 63.9 |
| C-H | O=C([C]=CCCc1ccccc1)CBr + [H] | 107.2 |
| C-H | O=C(C=[C]CCc1ccccc1)CBr + [H] | 107.9 |
| C-H | O=C(C=C[CH]Cc1ccccc1)CBr + [H] | 83.2 |
| C-H | O=C(C=CC[CH]c1ccccc1)CBr + [H] | 88.3 |
| C-H | O=C(C=CCCc1[c]cccc1)CBr + [H] | 112.4 |
| C-H | O=C(C=CCCc1c[c]ccc1)CBr + [H] | 112.6 |
| C-H | O=C(C=CCCc1cc[c]cc1)CBr + [H] | 113.0 |
| C-H | O=C([CH]Br)C=CCCc1ccccc1 + [H] | 92.7 |

## CC(=O)NCNC(=O)CF

| bond | radicals formed | enthalpy of homolysis (kcal/mol) |
| --- | --- | --- |
| C-C | [CH3] + O=[C]NCNC(=O)CF | 89.5 |
| C-N | C[C]=O + [NH]CNC(=O)CF | 98.5 |
| C-N | CC([NH])=O + [CH2]NC(=O)CF | 92.8 |
| C-N | [CH2]NC(C)=O + [NH]C(=O)CF | 97.4 |
| C-N | CC(=O)NC[NH] + O=[C]CF | 102.0 |
| C-C | CC(=O)NCN[C]=O + [CH2]F | 89.4 |
| C-F | [CH2]C(=O)NCNC(C)=O + [F] | 107.6 |
| C-H | [CH2]C(=O)NCNC(=O)CF + [H] | 98.3 |
| N-H | CC(=O)[N]CNC(=O)CF + [H] | 110.3 |
| C-H | CC(=O)N[CH]NC(=O)CF + [H] | 91.6 |
| N-H | CC(=O)NC[N]C(=O)CF + [H] | 114.3 |
| C-H | CC(=O)NCNC(=O)[CH]F + [H] | 95.0 |

## O=P(O)(O)Cc1ccc(C(F)(F)F)cc1

| bond | radicals formed | enthalpy of homolysis (kcal/mol) |
| --- | --- | --- |
| O-P | O=[P](O)Cc1ccc(C(F)(F)F)cc1 + [OH] | 121.3 |
| C-P | O=[P](O)O + [CH2]c1ccc(C(F)(F)F)cc1 | 80.5 |
| C-C | [CH2]P(=O)(O)O + FC(F)(F)c1cc[c]cc1 | 104.2 |
| C-C | O=P(O)(O)Cc1cc[c]cc1 + F[C](F)F | 110.7 |
| C-F | O=P(O)(O)Cc1ccc([C](F)F)cc1 + [F] | 119.3 |
| O-H | [O]P(=O)(O)Cc1ccc(C(F)(F)F)cc1 + [H] | 115.5 |
| C-H | O=P(O)(O)[CH]c1ccc(C(F)(F)F)cc1 + [H] | 90.4 |
| C-H | O=P(O)(O)Cc1[c]cc(C(F)(F)F)cc1 + [H] | 113.5 |
| C-H | O=P(O)(O)Cc1c[c]c(C(F)(F)F)cc1 + [H] | 114.2 |

## CC(C)C1CCCCC1CN

| bond | radicals formed | enthalpy of homolysis (kcal/mol) |
| --- | --- | --- |
| C-C | [CH3] + C[CH]C1CCCCC1CN | 86.2 |
| C-C | C[CH]C + NCC1[CH]CCCC1 | 84.1 |
| C-C | CC(C)C1[CH]CCCC1 + [CH2]N | 79.8 |
| C-N | [CH2]C1CCCCC1C(C)C + [NH2] | 84.9 |
| C-H | [CH2]C(C)C1CCCCC1CN + [H] | 101.0 |
| C-H | C[C](C)C1CCCCC1CN + [H] | 95.0 |
| C-H | CC(C)[C]1CCCCC1CN + [H] | 97.5 |
| C-H | CC(C)C1[CH]CCCC1CN + [H] | 98.5 |
| C-H | CC(C)C1C[CH]CCC1CN + [H] | 99.1 |
| C-H | CC(C)C1CC[CH]CC1CN + [H] | 98.9 |
| C-H | CC(C)C1CCC[CH]C1CN + [H] | 98.5 |
| C-H | CC(C)C1CCCC[C]1CN + [H] | 97.6 |
| C-H | CC(C)C1CCCCC1[CH]N + [H] | 91.7 |
| N-H | CC(C)C1CCCCC1C[NH] + [H] | 99.0 |

## C=Cc1nc(Cl)c[nH]1

| bond | radicals formed | enthalpy of homolysis (kcal/mol) |
| --- | --- | --- |
| C-C | [CH]=C + Clc1c[nH][c]n1 | 123.3 |
| C-Cl | C=Cc1n[c]c[nH]1 + [Cl] | 100.0 |
| C-H | [CH]=Cc1nc(Cl)c[nH]1 + [H] | 110.7 |
| C-H | C=[C]c1nc(Cl)c[nH]1 + [H] | 106.6 |
| C-H | C=Cc1nc(Cl)[c][nH]1 + [H] | 121.9 |
| N-H | C=CC1=NC(Cl)=C[N]1 + [H] | 86.3 |

## Cc1ccc(C(O)C(O)CS(C)(=O)=O)cc1

| bond | radicals formed | enthalpy of homolysis (kcal/mol) |
| --- | --- | --- |
| C-C | [CH3] + CS(=O)(=O)CC(O)C(O)c1cc[c]cc1 | 103.7 |
| C-C | Cc1cc[c]cc1 + CS(=O)(=O)CC(O)[CH]O | 101.3 |
| C-O | Cc1ccc([CH]C(O)CS(C)(=O)=O)cc1 + [OH] | 87.0 |
| C-C | Cc1ccc([CH]O)cc1 + CS(=O)(=O)C[CH]O | 72.8 |
| C-O | Cc1ccc(C(O)[CH]CS(C)(=O)=O)cc1 + [OH] | 96.9 |
| C-C | Cc1ccc(C(O)[CH]O)cc1 + [CH2]S(C)(=O)=O | 93.2 |
| C-S | [CH2]C(O)C(O)c1ccc(C)cc1 + C[S](=O)=O | 75.5 |
| C-S | Cc1ccc(C(O)C(O)C[S](=O)=O)cc1 + [CH3] | 73.0 |
| C-H | [CH2]c1ccc(C(O)C(O)CS(C)(=O)=O)cc1 + [H] | 90.6 |
| C-H | Cc1[c]cc(C(O)C(O)CS(C)(=O)=O)cc1 + [H] | 112.6 |
| C-H | Cc1c[c]c(C(O)C(O)CS(C)(=O)=O)cc1 + [H] | 112.0 |
| C-H | Cc1ccc([C](O)C(O)CS(C)(=O)=O)cc1 + [H] | 84.6 |
| O-H | Cc1ccc(C([O])C(O)CS(C)(=O)=O)cc1 + [H] | 107.5 |
| C-H | Cc1ccc(C(O)[C](O)CS(C)(=O)=O)cc1 + [H] | 92.0 |
| O-H | Cc1ccc(C(O)C([O])CS(C)(=O)=O)cc1 + [H] | 110.3 |
| C-H | Cc1ccc(C(O)C(O)[CH]S(C)(=O)=O)cc1 + [H] | 101.5 |
| C-H | [CH2]S(=O)(=O)CC(O)C(O)c1ccc(C)cc1 + [H] | 104.4 |

## CC1NCCC2CCC21

| bond | radicals formed | enthalpy of homolysis (kcal/mol) |
| --- | --- | --- |
| C-C | [CH3] + [CH]1NCCC2CCC12 | 83.0 |
| C-H | [CH2]C1NCCC2CCC21 + [H] | 102.1 |
| C-H | C[C]1NCCC2CCC12 + [H] | 89.7 |
| N-H | CC1[N]CCC2CCC21 + [H] | 95.2 |
| C-H | CC1N[CH]CC2CCC21 + [H] | 92.4 |
| C-H | CC1NC[CH]C2CCC21 + [H] | 98.1 |
| C-H | CC1NCC[C]2CCC21 + [H] | 100.0 |
| C-H | CC1NCCC2[CH]CC21 + [H] | 101.5 |
| C-H | CC1NCCC2C[CH]C21 + [H] | 101.4 |
| C-H | CC1NCCC2CC[C]21 + [H] | 99.9 |